# Bond dissociation enthalpies of C=CCC=NCc1ccccc1, computed (isolated molecules, 298.15 K, from a machine-learned potential, ±0.5 kcal/mol)

| bond | radicals formed | bond dissociation enthalpy (kcal/mol) |
| --- | --- | --- |
| C-N | C=CCC=[N] + [CH2]c1ccccc1 (benzyl radical) | 62.4 |
| C-C | [CH2]C=C (allyl radical) + [CH]=NCc1ccccc1 | 75.7 |
| C-H | C=CCC=N[CH]c1ccccc1 + [H] (hydrogen atom) | 77.3 |
| C-H | C=C[CH]C=NCc1ccccc1 + [H] (hydrogen atom) | 77.5 |
| C-C | [CH]=C (vinyl radical) + [CH2]C=NCc1ccccc1 | 89.3 |
| C-C | [CH2]N=CCC=C + [c]1ccccc1 (phenyl radical) | 90.6 |
| C-H | C=CC[C]=NCc1ccccc1 + [H] (hydrogen atom) | 97.7 |
| C-H | C=[C]CC=NCc1ccccc1 + [H] (hydrogen atom) | 108.2 |
| C-H | [CH]=CCC=NCc1ccccc1 + [H] (hydrogen atom) | 111.2 |
| C-H | C=CCC=NCc1c[c]ccc1 + [H] (hydrogen atom) | 112.4 |
| C-H | C=CCC=NCc1cc[c]cc1 + [H] (hydrogen atom) | 112.8 |
| C-H | C=CCC=NCc1[c]cccc1 + [H] (hydrogen atom) | 113.1 |